Computed bonds broken and formed (isolated molecules, 298.15 K, bond dissociation enthalpies in kcal/mol, ±0.6 kcal/mol):

O=Cc1cccc(CCC(=O)O)c1 + BrBr → O=CBr + O=C(O)CCc1cccc(Br)c1; broken C-C in O=Cc1cccc(CCC(=O)O)c1 99.4, Br-Br in BrBr 46.0; formed C-Br in O=CBr 67.7, C-Br in O=C(O)CCc1cccc(Br)c1 82.2; ΔH 145.4 - 149.9 = -4.5 kcal/mol

CC=CC(C=O)c1ccc(C#N)cc1 + BrBr → CC=CBr + N#Cc1ccc(C(Br)C=O)cc1; broken C-C in CC=CC(C=O)c1ccc(C#N)cc1 82.5, Br-Br in BrBr 46.0; formed C-Br in CC=CBr 81.0, C-Br in N#Cc1ccc(C(Br)C=O)cc1 50.5; ΔH 128.5 - 131.5 = -3.0 kcal/mol

O=C(NCc1ccccc1)NCc1ccccc1 + ClCl → O=C(NCCl)NCc1ccccc1 + Clc1ccccc1; broken C-C in O=C(NCc1ccccc1)NCc1ccccc1 97.7, Cl-Cl in ClCl 57.8; formed C-Cl in O=C(NCCl)NCc1ccccc1 79.8, C-Cl in Clc1ccccc1 96.9; ΔH 155.5 - 176.7 = -21.2 kcal/mol